Conformers (computed, gas phase, atoms numbered as in the SMILES, hydrogens last, from a machine-learned potential, ±0.4 kJ/mol):

**C#CCC=C=CCC=C**

{"conformer": "1", "shape": "C2-C3-C4-C5 121°; C5-C6-C7-C8 -118°; C6-C7-C8-C9 -118°", "energy_above_the_lowest_kj_per_mol": 0.00}
{"conformer": "2", "shape": "C2-C3-C4-C5 121°; C5-C6-C7-C8 114°; C6-C7-C8-C9 116°", "energy_above_the_lowest_kj_per_mol": 0.38}
{"conformer": "3", "shape": "C2-C3-C4-C5 -120°; C5-C6-C7-C8 116°; C6-C7-C8-C9 -9°", "energy_above_the_lowest_kj_per_mol": 0.41}
{"conformer": "4", "shape": "C2-C3-C4-C5 -124°; C5-C6-C7-C8 -116°; C6-C7-C8-C9 10°", "energy_above_the_lowest_kj_per_mol": 0.77}
{"conformer": "5", "shape": "C2-C3-C4-C5 125°; C5-C6-C7-C8 -116°; C6-C7-C8-C9 121°", "energy_above_the_lowest_kj_per_mol": 2.02}

**C#CCC=C=CCCl**

{"conformer": "1", "shape": "C2-C3-C4-C5 123°; C5-C6-C7-Cl8 118°", "energy_above_the_lowest_kj_per_mol": 0.00}
{"conformer": "2", "shape": "C2-C3-C4-C5 125°; C5-C6-C7-Cl8 -118°", "energy_above_the_lowest_kj_per_mol": 0.31}
{"conformer": "3", "shape": "C2-C3-C4-C5 -121°; C5-C6-C7-Cl8 118°", "energy_above_the_lowest_kj_per_mol": 0.42}
{"conformer": "4", "shape": "C2-C3-C4-C5 122°; C5-C6-C7-Cl8 118°", "energy_above_the_lowest_kj_per_mol": 0.89}

**C#CCC=C=CCOC**

{"conformer": "1", "shape": "C2-C3-C4-C5 123°; C5-C6-C7-O8 120°; C6-C7-O8-C9 -71°", "energy_above_the_lowest_kj_per_mol": 0.00}
{"conformer": "2", "shape": "C2-C3-C4-C5 -124°; C5-C6-C7-O8 121°; C6-C7-O8-C9 -71°", "energy_above_the_lowest_kj_per_mol": 0.32}
{"conformer": "3", "shape": "C2-C3-C4-C5 121°; C5-C6-C7-O8 122°; C6-C7-O8-C9 -71°", "energy_above_the_lowest_kj_per_mol": 0.75}

**C#CCC=C=CCc1ccccc1**

{"conformer": "1", "shape": "C2-C3-C4-C5 121°; C5-C6-C7-C8 116°; C6-C7-C8-C9 108°", "energy_above_the_lowest_kj_per_mol": 0.00}
{"conformer": "2", "shape": "C2-C3-C4-C5 121°; C5-C6-C7-C8 115°; C6-C7-C8-C9 99°", "energy_above_the_lowest_kj_per_mol": 0.05}
{"conformer": "3", "shape": "C2-C3-C4-C5 118°; C5-C6-C7-C8 109°; C6-C7-C8-C9 100°", "energy_above_the_lowest_kj_per_mol": 0.10}
{"conformer": "4", "shape": "C2-C3-C4-C5 124°; C5-C6-C7-C8 117°; C6-C7-C8-C9 104°", "energy_above_the_lowest_kj_per_mol": 0.11}
{"conformer": "5", "shape": "C2-C3-C4-C5 125°; C5-C6-C7-C8 -118°; C6-C7-C8-C9 69°", "energy_above_the_lowest_kj_per_mol": 0.69}

**C#CCC=C=CNC(C)=O**

{"conformer": "1", "shape": "C2-C3-C4-C5 -122°; C5-C6-N7-C8 -179°; C6-N7-C8-C9 180°", "energy_above_the_lowest_kj_per_mol": 0.00}
{"conformer": "2", "shape": "C2-C3-C4-C5 121°; C5-C6-N7-C8 179°; C6-N7-C8-C9 179°", "energy_above_the_lowest_kj_per_mol": 0.03}
{"conformer": "3", "shape": "C2-C3-C4-C5 128°; C5-C6-N7-C8 -179°; C6-N7-C8-C9 179°", "energy_above_the_lowest_kj_per_mol": 1.47}
{"conformer": "4", "shape": "C2-C3-C4-C5 123°; C5-C6-N7-C8 180°; C6-N7-C8-C9 0°", "energy_above_the_lowest_kj_per_mol": 9.03}
{"conformer": "5", "shape": "C2-C3-C4-C5 123°; C5-C6-N7-C8 179°; C6-N7-C8-C9 1°", "energy_above_the_lowest_kj_per_mol": 9.20}

**C#CCC=C=COC**

{"conformer": "1", "shape": "C2-C3-C4-C5 120°; C5-C6-O7-C8 0°", "energy_above_the_lowest_kj_per_mol": 0.00}
{"conformer": "2", "shape": "C2-C3-C4-C5 123°; C5-C6-O7-C8 0°", "energy_above_the_lowest_kj_per_mol": 0.03}
{"conformer": "3", "shape": "C2-C3-C4-C5 117°; C5-C6-O7-C8 0°", "energy_above_the_lowest_kj_per_mol": 0.04}
{"conformer": "4", "shape": "C2-C3-C4-C5 125°; C5-C6-O7-C8 0°", "energy_above_the_lowest_kj_per_mol": 1.15}